## Computed effects of one substituent (gas phase, 298.15 K, ±0.5 kcal/mol)

### Bond dissociation enthalpy

substituent: molecule | product | bond dissociation enthalpy (kcal/mol)
propynyl: CC#CCc1cccc(C(F)(F)F)c1 | CC#C[CH]c1cccc(C(F)(F)F)c1 + [H] | 78.3
vinyl: C=CCc1cccc(C(F)(F)F)c1 | C=C[CH]c1cccc(C(F)(F)F)c1 + [H] | 81.9
hydroxy: OCc1cccc(C(F)(F)F)c1 | O[CH]c1cccc(C(F)(F)F)c1 + [H] | 82.7
carboxy: O=C(O)Cc1cccc(C(F)(F)F)c1 | O=C(O)[CH]c1cccc(C(F)(F)F)c1 + [H] | 84.4
allyl: C=CCCc1cccc(C(F)(F)F)c1 | C=CC[CH]c1cccc(C(F)(F)F)c1 + [H] | 88.4
2-hydroxyethyl: OCCCc1cccc(C(F)(F)F)c1 | OCC[CH]c1cccc(C(F)(F)F)c1 + [H] | 89.2
H: Cc1cccc(C(F)(F)F)c1 | [CH2]c1cccc(C(F)(F)F)c1 + [H] | 89.9

substituent: molecule | product | bond dissociation enthalpy (kcal/mol)
dimethylphosphino: CC(=O)OC(C)P(C)C | [CH2]C(OC(C)=O)P(C)C + [H] | 101.2
methylthio: CSC(C)OC(C)=O | [CH2]C(OC(C)=O)SC + [H] | 101.9
methyl: CC(=O)OC(C)C | [CH2]C(C)OC(C)=O + [H] | 102.9
H: CCOC(C)=O (ethyl acetate) | [CH2]COC(C)=O + [H] | 102.9
methoxymethyl: COCC(C)OC(C)=O | [CH2]C(COC)OC(C)=O + [H] | 103.1
carboxy: CC(=O)OC(C)C(=O)O | [CH2]C(OC(C)=O)C(=O)O + [H] | 103.3
propynyl: CC#CC(C)OC(C)=O | [CH2]C(C#CC)OC(C)=O + [H] | 103.4
2-furyl: CC(=O)OC(C)c1ccco1 | [CH2]C(OC(C)=O)c1ccco1 + [H] | 103.6

### Deprotonation enthalpy

substituent: molecule | product | deprotonation enthalpy (kcal/mol)
nitro: NCNC(=O)N[N+](=O)[O-] | NCNC(=O)[N-][N+](=O)[O-] | 327.7
cyanomethyl: N#CCNC(=O)NCN | N#CC[N-]C(=O)NCN | 342.7
4-methylphenyl: Cc1ccc(NC(=O)NCN)cc1 | Cc1ccc([N-]C(=O)NCN)cc1 | 345.6
dihydroxyboryl: NCNC(=O)NB(O)O | NCNC(=O)[N-]B(O)O | 350.7
hydroxymethyl: NCNC(=O)NCO | NCNC(=O)[N-]CO | 351.9
trimethylsilyl: C[Si](C)(C)NC(=O)NCN | C[Si](C)(C)[N-]C(=O)NCN | 352.5
methoxymethyl: COCNC(=O)NCN | COC[N-]C(=O)NCN | 355.4
H: NCNC(N)=O | [NH-]C(=O)NCN | 358.4